Enthalpies of homolysis (computed, isolated molecules, 298.15 K, machine-learned potential, ±0.5 kcal/mol)

O=C(O)c1cocc1C(=O)O:

bond: radicals formed | enthalpy of homolysis (kcal/mol)
C-O: O=[C]c1cocc1C(=O)O + hydroxyl radical ([OH]) | 112.2
O-H: [O]C(=O)c1cocc1C(=O)O + hydrogen atom ([H]) | 113.6
C-C: O=[C]O + O=C(O)c1[c]coc1 | 114.4
C-H: O=C(O)c1[c]occ1C(=O)O + hydrogen atom ([H]) | 121.0

CC(=O)NCCCB(O)O:

C-C: [CH2]NC(C)=O + [CH2]CB(O)O | 86.7
C-C: [CH2]CNC(C)=O + [CH2]B(O)O | 90.2
C-C: methyl radical ([CH3]) + O=[C]NCCCB(O)O | 91.2
C-H: CC(=O)NCC[CH]B(O)O + hydrogen atom ([H]) | 95.5
C-H: CC(=O)N[CH]CCB(O)O + hydrogen atom ([H]) | 95.9
C-H: CC(=O)NC[CH]CB(O)O + hydrogen atom ([H]) | 97.1
C-N: acetyl radical (C[C]=O) + [NH]CCCB(O)O | 97.4
C-H: [CH2]C(=O)NCCCB(O)O + hydrogen atom ([H]) | 98.5
C-N: CC([NH])=O + [CH2]CCB(O)O | 100.1
C-B: [CH2]CCNC(C)=O + O[B]O | 107.9
N-H: CC(=O)[N]CCCB(O)O + hydrogen atom ([H]) | 109.4
O-H: CC(=O)NCCCB([O])O + hydrogen atom ([H]) | 119.0
B-O: CC(=O)NCCC[B]O + hydroxyl radical ([OH]) | 153.9

CP(C)CS(N)(=O)=O:

C-S: [CH2]P(C)C + N[S](=O)=O | 70.6
C-P: methyl radical ([CH3]) + C[P]CS(N)(=O)=O | 74.5
N-S: CP(C)C[S](=O)=O + amino radical ([NH2]) | 75.2
C-P: C[P]C + [CH2]S(N)(=O)=O | 76.5
C-H: CP(C)[CH]S(N)(=O)=O + hydrogen atom ([H]) | 95.5
C-H: [CH2]P(C)CS(N)(=O)=O + hydrogen atom ([H]) | 98.7
N-H: CP(C)CS([NH])(=O)=O + hydrogen atom ([H]) | 107.1

O=C1C=CC(=O)C(B(O)O)=C1:

C-H: O=C1C=[C]C(=O)C(B(O)O)=C1 + hydrogen atom ([H]) | 112.8
C-H: O=C1[C]=CC(=O)C(B(O)O)=C1 + hydrogen atom ([H]) | 113.1
C-H: O=C1[C]=C(B(O)O)C(=O)C=C1 + hydrogen atom ([H]) | 113.1
O-H: [O]B(O)C1=CC(=O)C=CC1=O + hydrogen atom ([H]) | 118.8
C-B: O=C1[C]=CC(=O)C=C1 + O[B]O | 122.4
B-O: O=C1C=CC(=O)C([B]O)=C1 + hydroxyl radical ([OH]) | 151.5

COC(O)(CC1CO1)c1ccc(N)cc1:

C-O: methoxy radical (C[O]) + Nc1ccc([C](O)CC2CO2)cc1 | 79.8
C-C: CO[C](O)c1ccc(N)cc1 + [CH2]C1CO1 | 81.0
C-O: methyl radical ([CH3]) + Nc1ccc(C([O])(O)CC2CO2)cc1 | 85.3
N-H: COC(O)(CC1CO1)c1ccc([NH])cc1 + hydrogen atom ([H]) | 90.6
C-O: CO[C](CC1CO1)c1ccc(N)cc1 + hydroxyl radical ([OH]) | 93.7
C-H: [CH2]OC(O)(CC1CO1)c1ccc(N)cc1 + hydrogen atom ([H]) | 97.3
C-H: COC(O)([CH]C1CO1)c1ccc(N)cc1 + hydrogen atom ([H]) | 99.5
C-C: [CH2]C(O)(OC)c1ccc(N)cc1 + [CH]1CO1 | 99.9
C-H: COC(O)(C[C]1CO1)c1ccc(N)cc1 + hydrogen atom ([H]) | 102.2
C-C: CO[C](O)CC1CO1 + Nc1cc[c]cc1 | 102.6
C-N: COC(O)(CC1CO1)c1cc[c]cc1 + amino radical ([NH2]) | 104.3
C-H: COC(O)(CC1[CH]O1)c1ccc(N)cc1 + hydrogen atom ([H]) | 104.3
O-H: COC([O])(CC1CO1)c1ccc(N)cc1 + hydrogen atom ([H]) | 108.7
C-H: COC(O)(CC1CO1)c1c[c]c(N)cc1 + hydrogen atom ([H]) | 113.0
C-H: COC(O)(CC1CO1)c1[c]cc(N)cc1 + hydrogen atom ([H]) | 113.3

C#CN1CCC(C)C1:

C-C: C#CN1C[CH]CC1 + methyl radical ([CH3]) | 87.7
C-H: C#CN1[CH]C(C)CC1 + hydrogen atom ([H]) | 91.3
C-H: C#CN1[CH]CC(C)C1 + hydrogen atom ([H]) | 91.4
C-H: C#CN1CC[C](C)C1 + hydrogen atom ([H]) | 95.8
C-H: C#CN1C[CH]C(C)C1 + hydrogen atom ([H]) | 98.3
C-H: C#CN1CCC([CH2])C1 + hydrogen atom ([H]) | 101.6
C-H: [C]#CN1CCC(C)C1 + hydrogen atom ([H]) | 111.3
C-N: [C]#C + CC1CC[N]C1 | 112.2